**Conformers (computed, gas phase, atoms numbered as in the SMILES, hydrogens last, from a machine-learned potential, ±0.4 kJ/mol)**

**O=[N+]([O-])c1ccc([C@H](Br)Cc2cccs2)cc1**

conformer: shape, relative energy (kJ/mol)
1: O1-N2-C4-C5 179°; C6-C7-C8-Br9 -128°; C7-C8-C10-C11 -59°; C8-C10-C11-C12 104°, 0.0
2: O1-N2-C4-C5 -180°; C6-C7-C8-Br9 -127°; C7-C8-C10-C11 -62°; C8-C10-C11-C12 -84°, 0.7
3: O1-N2-C4-C5 180°; C6-C7-C8-Br9 -136°; C7-C8-C10-C11 55°; C8-C10-C11-C12 81°, 5.4
4: O1-N2-C4-C5 1°; C6-C7-C8-Br9 -119°; C7-C8-C10-C11 -176°; C8-C10-C11-C12 -109°, 5.7

**C=CC[C@H](F)CO**

1: C1-C2-C3-C4 -120°; C2-C3-C4-F5 -172°; C3-C4-C6-O7 180°; C4-C6-O7-H16 -56°, 0.0
2: C1-C2-C3-C4 -119°; C2-C3-C4-F5 -62°; C3-C4-C6-O7 180°; C4-C6-O7-H16 -57°, 0.2
3: C1-C2-C3-C4 110°; C2-C3-C4-F5 -178°; C3-C4-C6-O7 54°; C4-C6-O7-H16 61°, 0.7
4: C1-C2-C3-C4 123°; C2-C3-C4-F5 63°; C3-C4-C6-O7 -177°; C4-C6-O7-H16 -57°, 1.2
5: C1-C2-C3-C4 111°; C2-C3-C4-F5 -174°; C3-C4-C6-O7 180°; C4-C6-O7-H16 -54°, 1.9

**N[P@H]C[SiH3]**

1: H5-N1-P2-C3 -156°; N1-P2-C3-Si4 -62°, 0.0
2: H5-N1-P2-C3 37°; N1-P2-C3-Si4 -59°, 0.7
3: H5-N1-P2-C3 -158°; N1-P2-C3-Si4 -171°, 1.4
4: H5-N1-P2-C3 35°; N1-P2-C3-Si4 -168°, 1.6
5: H5-N1-P2-C3 -157°; N1-P2-C3-Si4 55°, 1.8

**CP(C)C1=NOCC1**

1: C1-P2-C4-N5 -13°, 0.0
2: C1-P2-C4-N5 -16°, 0.7
3: C1-P2-C4-N5 -58°, 8.8

**C=CC/C=C\CCl**

1: C1-C2-C3-C4 -116°; C2-C3-C4-C5 -116°; C4-C5-C6-Cl7 110°, 0.0
2: C1-C2-C3-C4 116°; C2-C3-C4-C5 110°; C4-C5-C6-Cl7 113°, 0.3
3: C1-C2-C3-C4 16°; C2-C3-C4-C5 -104°; C4-C5-C6-Cl7 117°, 0.3
4: C1-C2-C3-C4 -122°; C2-C3-C4-C5 103°; C4-C5-C6-Cl7 112°, 1.4

**C=C(O/C=N/[C@]1(C)CC[C@H](B(O)OCN)N1)c1cc(C(=O)O)n[nH]1**

1: C1-C2-O3-C4 -123°; C2-O3-C4-N5 13°; C4-N5-C6-C7 -107°; C9-C10-B11-O12 109°; C10-B11-O12-H36 2°; hydrogen bond N15-H···N16 2.27 Å; hydrogen bond O22-H···N23 2.09 Å; hydrogen bond N24-H···N15 1.98 Å, 0.0
2: C1-C2-O3-C4 13°; C2-O3-C4-N5 3°; C4-N5-C6-C7 73°; C9-C10-B11-O12 -146°; C10-B11-O12-H36 0°, 19.3
3: C1-C2-O3-C4 124°; C2-O3-C4-N5 -11°; C4-N5-C6-C7 -1°; C9-C10-B11-O12 77°; C10-B11-O12-H36 -166°; hydrogen bond O12-H···N15 1.98 Å; hydrogen bond N16-H···O13 2.30 Å, 25.0
4: C1-C2-O3-C4 -27°; C2-O3-C4-N5 162°; C4-N5-C6-C7 -98°; C9-C10-B11-O12 -84°; C10-B11-O12-H36 178°; hydrogen bond N16-H···O12 2.27 Å; hydrogen bond O22-H···N23 2.11 Å, 26.1
5: C1-C2-O3-C4 28°; C2-O3-C4-N5 -163°; C4-N5-C6-C7 -102°; C9-C10-B11-O12 -96°; C10-B11-O12-H36 177°; hydrogen bond N16-H···O12 2.30 Å; hydrogen bond O22-H···N23 2.11 Å, 26.2